## Heats of reaction, computed (isolated molecules, 298.15 K, machine-learned potential, ±0.02 eV)

reaction: reaction enthalpy (eV)
O=CN(CS)CBr + Cl ⇌ O=CN(CS)CCl + Br: 0.090
O=CN(CS)CBr + N ⇌ NCN(C=O)CS + Br: 0.092
O=CN(CS)CBr + OO ⇌ O=C(O)N(CS)CBr + O: -3.557
O=CN(CS)CBr + ClCl ⇌ O=CN(CS)C(Cl)Br + Cl: -1.031
O=CN(CS)CCCl + C ⇌ CCCl + CN(C=O)CS: 0.136
O=CN(CS)CCCl ⇌ C=CN(C=O)CS + Cl: 0.478
O=CN(CS)CCCl + ClCl ⇌ O=CN(CS)CC(Cl)Cl + Cl: -1.165
O=CN(CS)CCCl + O ⇌ O=CN(CS)CCO + Cl: 0.181
C=C(C)CN(C)[N+](=O)[O-] + ClCl ⇌ C=C(C)CN(CCl)[N+](=O)[O-] + Cl: -1.211
C=C(C)CN(C)[N+](=O)[O-] + C ⇌ C=CC + CCN(C)[N+](=O)[O-]: 0.241
C=C(C)CN(C)[N+](=O)[O-] + [H][H] ⇌ CC(C)CN(C)[N+](=O)[O-]: -1.237
C=C(C)CN(C)[N+](=O)[O-] + Br ⇌ CN(CC(C)(C)Br)[N+](=O)[O-]: -0.817